## Isomers (computed, gas phase, 298.15 K, from a machine-learned potential, ±0.2 kcal/mol)

### C10H8O2S

isomer: ΔH relative to the lowest isomer listed (kcal/mol)
- C#C/C(O)=C/C(=O)Cc1cccs1: 0.0
- C#C/C(O)=C\C(=O)Cc1cccs1: 9.8

### C5H10O3S

- CC/C(O)=C/S(C)(=O)=O: 0.0
- CC/C(O)=C\S(C)(=O)=O: 7.3